Isomers (calculated, isolated molecules, 298.15 K):

C11H17NO3 (±1 kJ/mol)

isomer: enthalpy above the lowest of these (kJ/mol)
C=C[C@H](C[C@H](C=C)C(=O)OC)NC(C)=O: 4
C=C[C@@H](C[C@H](C=C)C(=O)OC)NC(C)=O: 0

C6H10F2O4 (±2 kJ/mol)

COC(=O)COCOCC(F)F: 60
CC(=O)OCOCOCC(F)F: 28
O=C(O)CCOCOCC(F)F: 0

C6H5ClN4 (±2 kJ/mol)

N#Cc1cc(Cl)nc(CN)n1: 37
N#CNc1ccnc(N)c1Cl: 0

C3H4N2O3 (±0.8 kJ/mol)

O=C/C=C/N[N+](=O)[O-]: 17
O=C/C=C\N[N+](=O)[O-]: 0